Bond dissociation enthalpies (calculated, isolated molecules, 298.15 K, machine-learned potential, ±0.4 kcal/mol):

NCc1ccoc1

{"bond": "C-H", "radicals_formed": "NCc1[c]occ1 + [H] (hydrogen atom)", "bond_dissociation_enthalpy_kcal_per_mol": 119.8}
{"bond": "C-H", "radicals_formed": "NCc1[c]coc1 + [H] (hydrogen atom)", "bond_dissociation_enthalpy_kcal_per_mol": 119.8}
{"bond": "C-H", "radicals_formed": "NCc1c[c]oc1 + [H] (hydrogen atom)", "bond_dissociation_enthalpy_kcal_per_mol": 119.5}
{"bond": "C-C", "radicals_formed": "[CH2]N + [c]1ccoc1", "bond_dissociation_enthalpy_kcal_per_mol": 102.2}
{"bond": "N-H", "radicals_formed": "[NH]Cc1ccoc1 + [H] (hydrogen atom)", "bond_dissociation_enthalpy_kcal_per_mol": 100.8}
{"bond": "C-H", "radicals_formed": "N[CH]c1ccoc1 + [H] (hydrogen atom)", "bond_dissociation_enthalpy_kcal_per_mol": 83.5}
{"bond": "C-N", "radicals_formed": "[NH2] (amino radical) + [CH2]c1ccoc1", "bond_dissociation_enthalpy_kcal_per_mol": 74.1}

NCc1cocc1C=O

{"bond": "C-H", "radicals_formed": "NCc1[c]occ1C=O + [H] (hydrogen atom)", "bond_dissociation_enthalpy_kcal_per_mol": 120.5}
{"bond": "C-H", "radicals_formed": "NCc1co[c]c1C=O + [H] (hydrogen atom)", "bond_dissociation_enthalpy_kcal_per_mol": 119.3}
{"bond": "C-C", "radicals_formed": "NCc1[c]coc1 + [CH]=O (formyl radical)", "bond_dissociation_enthalpy_kcal_per_mol": 107.6}
{"bond": "C-C", "radicals_formed": "[CH2]N + O=Cc1[c]coc1", "bond_dissociation_enthalpy_kcal_per_mol": 105.8}
{"bond": "N-H", "radicals_formed": "[NH]Cc1cocc1C=O + [H] (hydrogen atom)", "bond_dissociation_enthalpy_kcal_per_mol": 101.3}
{"bond": "C-H", "radicals_formed": "NCc1cocc1[C]=O + [H] (hydrogen atom)", "bond_dissociation_enthalpy_kcal_per_mol": 90.7}
{"bond": "C-H", "radicals_formed": "N[CH]c1cocc1C=O + [H] (hydrogen atom)", "bond_dissociation_enthalpy_kcal_per_mol": 81.1}
{"bond": "C-N", "radicals_formed": "[NH2] (amino radical) + [CH2]c1cocc1C=O", "bond_dissociation_enthalpy_kcal_per_mol": 75.6}

NCc1cocc1N

{"bond": "C-H", "radicals_formed": "NCc1co[c]c1N + [H] (hydrogen atom)", "bond_dissociation_enthalpy_kcal_per_mol": 120.3}
{"bond": "C-H", "radicals_formed": "NCc1[c]occ1N + [H] (hydrogen atom)", "bond_dissociation_enthalpy_kcal_per_mol": 119.1}
{"bond": "C-N", "radicals_formed": "NCc1[c]coc1 + [NH2] (amino radical)", "bond_dissociation_enthalpy_kcal_per_mol": 109.6}
{"bond": "C-C", "radicals_formed": "[CH2]N + Nc1[c]coc1", "bond_dissociation_enthalpy_kcal_per_mol": 105.4}
{"bond": "N-H", "radicals_formed": "[NH]Cc1cocc1N + [H] (hydrogen atom)", "bond_dissociation_enthalpy_kcal_per_mol": 101.2}
{"bond": "N-H", "radicals_formed": "[NH]c1cocc1CN + [H] (hydrogen atom)", "bond_dissociation_enthalpy_kcal_per_mol": 88.1}
{"bond": "C-H", "radicals_formed": "N[CH]c1cocc1N + [H] (hydrogen atom)", "bond_dissociation_enthalpy_kcal_per_mol": 84.9}
{"bond": "C-N", "radicals_formed": "[NH2] (amino radical) + [CH2]c1cocc1N", "bond_dissociation_enthalpy_kcal_per_mol": 76.2}

NCc1cocc1O

{"bond": "C-H", "radicals_formed": "NCc1co[c]c1O + [H] (hydrogen atom)", "bond_dissociation_enthalpy_kcal_per_mol": 121.1}
{"bond": "C-H", "radicals_formed": "NCc1[c]occ1O + [H] (hydrogen atom)", "bond_dissociation_enthalpy_kcal_per_mol": 118.8}
{"bond": "C-O", "radicals_formed": "NCc1[c]coc1 + [OH] (hydroxyl radical)", "bond_dissociation_enthalpy_kcal_per_mol": 117.7}
{"bond": "C-C", "radicals_formed": "[CH2]N + Oc1[c]coc1", "bond_dissociation_enthalpy_kcal_per_mol": 107.7}
{"bond": "N-H", "radicals_formed": "[NH]Cc1cocc1O + [H] (hydrogen atom)", "bond_dissociation_enthalpy_kcal_per_mol": 101.6}
{"bond": "C-H", "radicals_formed": "N[CH]c1cocc1O + [H] (hydrogen atom)", "bond_dissociation_enthalpy_kcal_per_mol": 87.2}
{"bond": "O-H", "radicals_formed": "NCc1cocc1[O] + [H] (hydrogen atom)", "bond_dissociation_enthalpy_kcal_per_mol": 83.9}
{"bond": "C-N", "radicals_formed": "[NH2] (amino radical) + [CH2]c1cocc1O", "bond_dissociation_enthalpy_kcal_per_mol": 78.6}

Nc1ccoc1

{"bond": "C-H", "radicals_formed": "Nc1[c]coc1 + [H] (hydrogen atom)", "bond_dissociation_enthalpy_kcal_per_mol": 120.1}
{"bond": "C-H", "radicals_formed": "Nc1c[c]oc1 + [H] (hydrogen atom)", "bond_dissociation_enthalpy_kcal_per_mol": 119.3}
{"bond": "C-H", "radicals_formed": "Nc1[c]occ1 + [H] (hydrogen atom)", "bond_dissociation_enthalpy_kcal_per_mol": 118.4}
{"bond": "C-N", "radicals_formed": "[NH2] (amino radical) + [c]1ccoc1", "bond_dissociation_enthalpy_kcal_per_mol": 106.7}
{"bond": "N-H", "radicals_formed": "[NH]c1ccoc1 + [H] (hydrogen atom)", "bond_dissociation_enthalpy_kcal_per_mol": 87.1}

Nc1cocc1Cl

{"bond": "C-H", "radicals_formed": "Nc1co[c]c1Cl + [H] (hydrogen atom)", "bond_dissociation_enthalpy_kcal_per_mol": 121.1}
{"bond": "C-H", "radicals_formed": "Nc1[c]occ1Cl + [H] (hydrogen atom)", "bond_dissociation_enthalpy_kcal_per_mol": 119.1}
{"bond": "C-N", "radicals_formed": "[NH2] (amino radical) + Clc1[c]coc1", "bond_dissociation_enthalpy_kcal_per_mol": 109.4}
{"bond": "C-Cl", "radicals_formed": "Nc1[c]coc1 + [Cl] (chlorine atom)", "bond_dissociation_enthalpy_kcal_per_mol": 101.9}
{"bond": "N-H", "radicals_formed": "[NH]c1cocc1Cl + [H] (hydrogen atom)", "bond_dissociation_enthalpy_kcal_per_mol": 87.6}

Nc1cocc1O

{"bond": "C-H", "radicals_formed": "Nc1co[c]c1O + [H] (hydrogen atom)", "bond_dissociation_enthalpy_kcal_per_mol": 121.2}
{"bond": "C-H", "radicals_formed": "Nc1[c]occ1O + [H] (hydrogen atom)", "bond_dissociation_enthalpy_kcal_per_mol": 119.0}
{"bond": "C-O", "radicals_formed": "Nc1[c]coc1 + [OH] (hydroxyl radical)", "bond_dissociation_enthalpy_kcal_per_mol": 114.2}
{"bond": "C-N", "radicals_formed": "[NH2] (amino radical) + Oc1[c]coc1", "bond_dissociation_enthalpy_kcal_per_mol": 108.4}
{"bond": "N-H", "radicals_formed": "[NH]c1cocc1O + [H] (hydrogen atom)", "bond_dissociation_enthalpy_kcal_per_mol": 84.3}
{"bond": "O-H", "radicals_formed": "Nc1cocc1[O] + [H] (hydrogen atom)", "bond_dissociation_enthalpy_kcal_per_mol": 78.3}

Nc1cocc1S

{"bond": "C-H", "radicals_formed": "Nc1[c]occ1S + [H] (hydrogen atom)", "bond_dissociation_enthalpy_kcal_per_mol": 120.5}
{"bond": "C-H", "radicals_formed": "Nc1co[c]c1S + [H] (hydrogen atom)", "bond_dissociation_enthalpy_kcal_per_mol": 120.2}
{"bond": "C-N", "radicals_formed": "[NH2] (amino radical) + Sc1[c]coc1", "bond_dissociation_enthalpy_kcal_per_mol": 109.9}
{"bond": "C-S", "radicals_formed": "Nc1[c]coc1 + [SH] (sulfanyl radical)", "bond_dissociation_enthalpy_kcal_per_mol": 96.2}
{"bond": "N-H", "radicals_formed": "[NH]c1cocc1S + [H] (hydrogen atom)", "bond_dissociation_enthalpy_kcal_per_mol": 87.6}
{"bond": "S-H", "radicals_formed": "Nc1cocc1[S] + [H] (hydrogen atom)", "bond_dissociation_enthalpy_kcal_per_mol": 76.4}